Conformers (computed, gas phase, atoms numbered as in the SMILES, hydrogens last, machine-learned potential, ±0.1 kcal/mol):

**CS[C@H]1C[N@@]1C(F)F**

{"conformer": "1", "shape": "C1-S2-C3-C4 -157°; C4-N5-C6-F7 -88°", "relative_energy_kcal_per_mol": 0.00}
{"conformer": "2", "shape": "C1-S2-C3-C4 -162°; C4-N5-C6-F7 5°", "relative_energy_kcal_per_mol": 2.22}
{"conformer": "3", "shape": "C1-S2-C3-C4 74°; C4-N5-C6-F7 -92°", "relative_energy_kcal_per_mol": 3.19}
{"conformer": "4", "shape": "C1-S2-C3-C4 80°; C4-N5-C6-F7 7°", "relative_energy_kcal_per_mol": 4.09}
{"conformer": "5", "shape": "C1-S2-C3-C4 105°; C4-N5-C6-F7 151°", "relative_energy_kcal_per_mol": 4.80}

**O=[N+]([O-])[C@H]1[C@H](Cc2nccnn2)C[C@H]2C[C@H]3CCCCC[C@@H]3[C@@H]21**

{"conformer": "1", "shape": "O1-N2-C4-C5 -65°; C4-C5-C6-C7 55°; C5-C6-C7-N8 66°", "relative_energy_kcal_per_mol": 0.00}
{"conformer": "2", "shape": "O1-N2-C4-C5 48°; C4-C5-C6-C7 -68°; C5-C6-C7-N8 -96°", "relative_energy_kcal_per_mol": 0.52}
{"conformer": "3", "shape": "O1-N2-C4-C5 44°; C4-C5-C6-C7 -67°; C5-C6-C7-N8 -96°", "relative_energy_kcal_per_mol": 0.59}
{"conformer": "4", "shape": "O1-N2-C4-C5 -63°; C4-C5-C6-C7 56°; C5-C6-C7-N8 -101°", "relative_energy_kcal_per_mol": 0.60}
{"conformer": "5", "shape": "O1-N2-C4-C5 109°; C4-C5-C6-C7 173°; C5-C6-C7-N8 -71°", "relative_energy_kcal_per_mol": 1.34}

**O=[N+]([O-])[C@H]1[C@H](Cc2nccnn2)C[C@@H]2C[C@H]3CCCCC[C@H]3[C@H]21**

{"conformer": "1", "shape": "O1-N2-C4-C5 -46°; C4-C5-C6-C7 63°; C5-C6-C7-N8 11°", "relative_energy_kcal_per_mol": 0.00}
{"conformer": "2", "shape": "O1-N2-C4-C5 -48°; C4-C5-C6-C7 62°; C5-C6-C7-N8 17°", "relative_energy_kcal_per_mol": 0.04}
{"conformer": "3", "shape": "O1-N2-C4-C5 -49°; C4-C5-C6-C7 -64°; C5-C6-C7-N8 -101°", "relative_energy_kcal_per_mol": 0.54}
{"conformer": "4", "shape": "O1-N2-C4-C5 132°; C4-C5-C6-C7 -180°; C5-C6-C7-N8 -70°", "relative_energy_kcal_per_mol": 0.55}
{"conformer": "5", "shape": "O1-N2-C4-C5 -44°; C4-C5-C6-C7 -71°; C5-C6-C7-N8 -129°", "relative_energy_kcal_per_mol": 0.90}

**C=CC/C(CS(C)(=O)=O)=N/C**

{"conformer": "1", "shape": "C1-C2-C3-C4 113°; C2-C3-C4-C5 -69°; C3-C4-C5-S6 -83°; C4-C5-S6-C7 -59°", "relative_energy_kcal_per_mol": 0.00}
{"conformer": "2", "shape": "C1-C2-C3-C4 112°; C2-C3-C4-C5 -66°; C3-C4-C5-S6 -75°; C4-C5-S6-C7 -59°", "relative_energy_kcal_per_mol": 0.58}
{"conformer": "3", "shape": "C1-C2-C3-C4 115°; C2-C3-C4-C5 -66°; C3-C4-C5-S6 -88°; C4-C5-S6-C7 178°", "relative_energy_kcal_per_mol": 0.64}
{"conformer": "4", "shape": "C1-C2-C3-C4 116°; C2-C3-C4-C5 -71°; C3-C4-C5-S6 -102°; C4-C5-S6-C7 56°", "relative_energy_kcal_per_mol": 1.15}
{"conformer": "5", "shape": "C1-C2-C3-C4 118°; C2-C3-C4-C5 -120°; C3-C4-C5-S6 66°; C4-C5-S6-C7 50°", "relative_energy_kcal_per_mol": 1.83}